**Vibrations of C#C/C=C\[C@@H](O)B(O)O, C5H7BO3 (computed, gas phase, harmonic)**

Vibrational wavenumbers, cm⁻¹: 59, 70, 116, 162, 241, 273, 305, 321, 365, 435, 511, 532, 585, 627, 637, 662, 668, 696, 737, 829, 930, 982, 1046, 1073, 1077, 1086, 1174, 1225, 1280, 1337, 1389, 1421, 1486, 1652, 2150, 3000, 3172, 3198, 3457, 3824, 3827, 3845
Zero-point energy: 314 kJ/mol
Entropy at 298.15 K (vibrations below 60 cm^-1 counted as 60): 404.1 J/(mol K)
Rotational constants (GHz): 2.433, 1.186, 0.909